Electron affinities of radicals, computed (gas phase, 298.15 K, ±0.5 kcal/mol):

radical	anion	electron affinity (kcal/mol)
CN(C)C1CCC[C]1S(C)(=O)=O	CN(C)C1CCC[C-]1S(C)(=O)=O	45.1
[CH2]S(=O)CC(=O)OC=C	C=COC(=O)CS([CH2-])=O	49.1
[CH2]S(=O)(=O)C1CCCC1N(C)C	[CH2-]S(=O)(=O)C1CCCC1N(C)C	51.8
C=COC(=O)[CH]S(C)=O	C=COC(=O)[CH-]S(C)=O	66.8